## Electron affinities of radicals (computed, gas phase, 298.15 K, from a machine-learned potential, ±2 kJ/mol)

| radical | anion | electron affinity (kJ/mol) |
| --- | --- | --- |
| CC(C[NH])CCC1CC1 | CC(C[NH-])CCC1CC1 | 76.8 |
| COCC(=O)[C]1CCO1 | COCC(=O)[C-]1CCO1 | 129.6 |
| CO[CH]C(=O)C1CCO1 | CO[CH-]C(=O)C1CCO1 | 155.2 |